**Bond dissociation enthalpies (calculated, isolated molecules, 298.15 K, ±0.02 eV)**

N#CCC=NCCc1ccccc1:

bond: radicals formed; bond dissociation enthalpy (eV)
C-H: N#CCC=NCCc1cc[c]cc1 + [H]; 4.899
C-H: N#CCC=NCCc1c[c]ccc1 + [H]; 4.877
C-H: N#CCC=NCCc1[c]cccc1 + [H]; 4.872
C-C: [C]#N + [CH2]C=NCCc1ccccc1; 4.716
C-C: [CH2]CN=CCC#N + [c]1ccccc1; 4.549
C-H: N#CC[C]=NCCc1ccccc1 + [H]; 4.279
C-H: N#CCC=NC[CH]c1ccccc1 + [H]; 3.942
C-H: N#CCC=N[CH]Cc1ccccc1 + [H]; 3.799
C-H: N#C[CH]C=NCCc1ccccc1 + [H]; 3.681
C-C: [CH2]C#N + [CH]=NCCc1ccccc1; 3.614
C-N: [N]=CCC#N + [CH2]Cc1ccccc1; 3.456
C-C: [CH2]N=CCC#N + [CH2]c1ccccc1; 2.947

CC(=O)NC(CCC(=O)O)C[N+](=O)[O-]:

C-O: CC(=O)NC(CC[C]=O)C[N+](=O)[O-] + [OH]; 4.805
O-H: CC(=O)NC(CCC([O])=O)C[N+](=O)[O-] + [H]; 4.803
N-H: CC(=O)[N]C(CCC(=O)O)C[N+](=O)[O-] + [H]; 4.796
C-H: CC(=O)NC([CH]CC(=O)O)C[N+](=O)[O-] + [H]; 4.339
C-N: C[C]=O + [NH]C(CCC(=O)O)C[N+](=O)[O-]; 4.309
C-H: [CH2]C(=O)NC(CCC(=O)O)C[N+](=O)[O-] + [H]; 4.274
C-H: CC(=O)NC([CH][N+](=O)[O-])CCC(=O)O + [H]; 4.255
C-N: CC([NH])=O + O=C(O)CC[CH]C[N+](=O)[O-]; 4.212
C-H: CC(=O)NC(C[CH]C(=O)O)C[N+](=O)[O-] + [H]; 4.077
C-C: [CH2]CC(C[N+](=O)[O-])NC(C)=O + O=[C]O; 4.074
C-H: CC(=O)N[C](CCC(=O)O)C[N+](=O)[O-] + [H]; 3.944
C-C: [CH3] + O=[C]NC(CCC(=O)O)C[N+](=O)[O-]; 3.919
C-C: [CH2]C(C[N+](=O)[O-])NC(C)=O + [CH2]C(=O)O; 3.830
C-C: CC(=O)N[CH]C[N+](=O)[O-] + [CH2]CC(=O)O; 3.647
C-C: CC(=O)N[CH]CCC(=O)O + [CH2][N+](=O)[O-]; 3.618
C-N: [CH2]C(CCC(=O)O)NC(C)=O + O=[N+][O-]; 2.733